Relaxed molecules, calculated positions (Å). Atoms in the order of the SMILES, hydrogens last

**O=C(O)N(Cc1ccccc1)c1ccc(Cl)cc1**

Double bond: O1=C2
Aromatic bonds: C6:C7, C6:C11, C7:C8, C8:C9, C9:C10, C10:C11, C12:C13, C12:C18, C13:C14, C14:C15, C15:C17, C17:C18

atom x y z
O1 3.169 -1.281 -0.584
C2 2.010 -1.634 -0.545
O3 1.507 -2.587 -1.361
N4 1.073 -1.157 0.314
C5 1.436 -0.035 1.184
C6 1.046 1.290 0.585
C7 -0.107 1.948 1.006
C8 -0.496 3.142 0.407
C9 0.266 3.685 -0.620
C10 1.421 3.032 -1.044
C11 1.810 1.841 -0.446
C12 -0.313 -1.463 0.177
C13 -0.927 -2.282 1.119
C14 -2.285 -2.556 1.028
C15 -3.017 -2.005 -0.015
Cl16 -4.709 -2.346 -0.138
C17 -2.417 -1.182 -0.961
C18 -1.061 -0.907 -0.856
H19 2.253 -2.864 -1.905
H20 2.510 -0.094 1.338
H21 0.932 -0.181 2.139
H22 -0.705 1.521 1.801
H23 -1.393 3.646 0.742
H24 -0.035 4.612 -1.085
H25 2.018 3.454 -1.840
H26 2.704 1.327 -0.773
H27 -0.334 -2.710 1.915
H28 -2.772 -3.195 1.749
H29 -3.009 -0.762 -1.760
H30 -0.577 -0.261 -1.575

**Clc1ccc(-c2ccco2)s1**

Aromatic bonds: C2:C3, C2:S11, C3:C4, C4:C5, C5:S11, C6:C7, C6:O10, C7:C8, C8:C9, C9:O10

atom x y z
Cl1 1.398 4.331 -1.379
C2 0.618 2.920 -0.810
C3 -0.649 2.818 -0.321
C4 -0.958 1.485 0.060
C5 0.078 0.612 -0.149
C6 0.114 -0.804 0.121
C7 1.064 -1.766 -0.050
C8 0.482 -2.988 0.411
C9 -0.769 -2.675 0.824
O10 -1.014 -1.347 0.657
S11 1.452 1.415 -0.818
H12 -1.320 3.658 -0.241
H13 -1.903 1.174 0.474
H14 2.050 -1.620 -0.454
H15 0.934 -3.962 0.430
H16 -1.575 -3.249 1.242